Bond lengths and angles (calculated, gas phase, atoms numbered as in the SMILES, hydrogens last)

CC(C)(C)[C@@H]1O[C@@H]1C#N:

bond: length (Å)
C1-C2: 1.528
C2-C3: 1.531
C2-C4: 1.526
C2-C5: 1.515
C5-O6: 1.428
O6-C7: 1.426
C7-C8: 1.448
C8#N9: 1.156
C7-C5: 1.471
C1-H10: 1.090
C1-H11: 1.090
C1-H12: 1.091
C3-H13: 1.090
C3-H14: 1.091
C3-H15: 1.090
C4-H16: 1.088
C4-H17: 1.090
C4-H18: 1.087
C5-H19: 1.088
C7-H20: 1.083

angle: value (degrees)
C1-C2-C3: 109.8
C1-C2-C4: 110.6
C1-C2-C5: 107.7
C3-C2-C4: 108.9
C3-C2-C5: 106.5
C4-C2-C5: 113.3
C2-C5-O6: 119.6
C2-C5-C7: 127.6
O6-C5-C7: 58.9
C5-O6-C7: 62.1
O6-C7-C8: 117.7
O6-C7-C5: 59.0
C8-C7-C5: 123.6
C7-C8-N9: 176.1

O=C[C@@H]1C[C@@H]1/C=C\B(O)O:

bond: length (Å)
O1=C2: 1.209
C2-C3: 1.473
C3-C4: 1.506
C4-C5: 1.495
C5-C6: 1.472
C6=C7: 1.344
C7-B8: 1.558
B8-O9: 1.369
B8-O10: 1.364
C5-C3: 1.535
C2-H11: 1.105
C3-H12: 1.080
C4-H13: 1.078
C4-H14: 1.082
C5-H15: 1.078
C6-H16: 1.086
C7-H17: 1.087
O9-H18: 0.956
O10-H19: 0.960

angle: value (degrees)
O1-C2-C3: 123.8
C2-C3-C4: 118.5
C2-C3-C5: 120.2
C4-C3-C5: 58.9
C3-C4-C5: 61.5
C4-C5-C6: 119.5
C4-C5-C3: 59.6
C6-C5-C3: 120.7
C5-C6-C7: 126.1
C6-C7-B8: 128.1
C7-B8-O9: 121.5
C7-B8-O10: 121.8
O9-B8-O10: 116.7